(CsCl)4 clusters by shape (machine-learned potential, ±0.4 kcal/mol), computed:

shape,neighbours per atom,length × width × height (Å),energy above the lowest (kcal/mol)
flat sheet,2.5,9.8 × 3.5 × 0.0,19.4
flat ring,2.0,7.6 × 7.6 × 0.0,29.1
cube,3.0,3.4 × 3.4 × 3.3,0.0

Lowest (Å):
Cs 0.091 0.113 0.133
Cl 0.170 0.179 3.378
Cl 0.155 3.359 0.210
Cs 0.102 3.425 3.455
Cl 3.337 0.187 0.193
Cs 3.416 0.114 3.439
Cs 3.401 3.433 0.119
Cl 3.348 3.360 3.364


(CsF)14 clusters by shape (from a machine-learned potential, ±1.7 kJ/mol):

shape	neighbours per atom	length × width × height (Å)	energy above the lowest of the shapes tried (kJ/mol)
irregular	3.7	10.8 × 8.2 × 3.3	0
hollow cage	3.0	11.8 × 8.0 × 6.2	125

Lowest (Å):
28
Cs14F14
F      -1.073      0.162      6.161
Cs      1.675      0.149      6.463
Cs     -1.347     -2.402      5.309
F       1.356     -2.232      5.239
Cs     -1.209      2.366      4.600
F       1.489      2.022      4.512
F      -1.199     -2.876      2.594
F      -1.093      1.747      1.934
Cs     -1.433     -0.783      0.599
Cs      1.733     -2.794      2.544
Cs     -1.388     -4.956      0.794
F       1.267     -4.810      0.687
Cs      1.756      1.725      1.771
F       1.481     -0.857      0.378
Cs     -1.544      3.307     -0.397
F       1.295      3.251     -0.615
F      -1.543      0.864     -1.959
F      -1.218      4.669     -2.790
Cs     -1.809      2.485     -4.410
F      -1.274     -3.082     -1.199
Cs     -1.792     -1.561     -3.549
Cs      1.537     -3.144     -1.509
Cs      1.341      0.775     -2.063
F       1.053     -1.488     -3.795
Cs      1.430      4.699     -2.970
F       1.094      2.370     -4.462
F      -1.495      0.085     -5.773
Cs      1.146      0.081     -6.056


(ZnS)15 clusters by shape (from a machine-learned potential, ±0.017 eV):

| shape | neighbours per atom | length × width × height (Å) | energy above the lowest of the shapes tried (eV) |
| --- | --- | --- | --- |
| stack of 5 rings of 6 atoms | 3.6 | 9.8 × 5.1 × 4.4 | 2.07 |
| irregular | 3.1 | 9.3 × 7.8 × 5.5 | 0.00 |

Lowest (Å):
30
Zn15S15
Zn      1.236      0.862      0.507
S       3.315      2.133      0.398
Zn      1.751      3.661      0.444
S      -0.194      2.402     -0.680
Zn     -2.084      1.455      0.231
S      -3.377     -0.344      0.385
Zn     -2.854     -2.540      0.458
S      -1.249     -4.096      0.657
Zn      0.663     -3.005      0.997
S       1.773     -1.275      0.002
S       4.078     -0.338      3.361
Zn      3.750      1.763      2.594
S       0.781      5.076      1.896
Zn     -0.933      3.809      1.162
S      -2.898      3.012      1.816
Zn     -3.711     -0.982      2.635
S      -4.247     -3.136      2.260
Zn     -2.136     -3.857      2.807
S       2.159     -3.660      2.630
Zn      2.962     -1.611      1.941
Zn      2.150      0.465      4.496
S       2.985      2.723      4.576
Zn      1.298      3.342      3.302
S       0.365      1.226      2.768
Zn     -1.867      1.511      3.177
S      -2.964      0.068      4.494
Zn     -1.232     -1.296      5.037
S      -1.188     -3.591      4.792
Zn      0.983     -2.899      4.358
S       0.948     -1.036      5.705